## Geometry, calculated (isolated molecules, Å, at the energy minimum)

28
C12H13NO2
C -1.59 0.07 -1.34
H 3.47 0.35 3.30
C 1.16 -2.14 1.47
C -1.82 1.18 -2.04
C 1.80 -2.52 2.65
H 0.52 -2.84 0.96
H -1.83 1.56 1.15
O -3.02 0.06 -3.77
H -1.97 -0.86 -1.74
C -2.57 1.10 -3.32
H 2.33 1.03 1.22
C 2.82 -0.35 2.79
H -2.29 3.13 -3.63
N -2.73 2.29 -3.96
H -1.30 -0.73 0.60
C -0.88 1.34 0.64
H 0.60 -1.30 -1.01
C 0.63 -0.45 -0.32
H 1.16 0.36 -0.82
H 1.64 -3.51 3.05
C -0.81 0.00 -0.05
H -1.46 2.15 -1.71
O 0.01 2.16 0.62
H 3.12 -1.92 4.23
C 2.63 -1.62 3.31
C 1.35 -0.86 0.94
C 2.19 0.03 1.62
H -3.18 2.29 -4.86
SMILES: NC(=O)/C=C/[C@H](C=O)Cc1ccccc1